Conformers (calculated, gas phase, atoms numbered as in the SMILES, hydrogens last, ±0.004 eV):

**CSC[C@H](Br)NC(C)=O**

| conformer | shape | energy above the lowest (eV) |
| --- | --- | --- |
| 1 | C1-S2-C3-C4 63°; S2-C3-C4-Br5 -178°; C3-C4-N6-C7 -119°; C4-N6-C7-C8 177° | 0.000 |
| 2 | C1-S2-C3-C4 -85°; S2-C3-C4-Br5 -169°; C3-C4-N6-C7 -152°; C4-N6-C7-C8 -170° | 0.058 |
| 3 | C1-S2-C3-C4 165°; S2-C3-C4-Br5 -179°; C3-C4-N6-C7 -154°; C4-N6-C7-C8 -173° | 0.069 |
| 4 | C1-S2-C3-C4 -89°; S2-C3-C4-Br5 79°; C3-C4-N6-C7 -161°; C4-N6-C7-C8 14° | 0.075 |
| 5 | C1-S2-C3-C4 -87°; S2-C3-C4-Br5 -170°; C3-C4-N6-C7 55°; C4-N6-C7-C8 174° | 0.093 |

**CSC[C@H](Br)OC(C)=O**

| conformer | shape | energy above the lowest (eV) |
| --- | --- | --- |
| 1 | C1-S2-C3-C4 68°; S2-C3-C4-Br5 -179°; C3-C4-O6-C7 -116°; C4-O6-C7-C8 179° | 0.000 |
| 2 | C1-S2-C3-C4 -87°; S2-C3-C4-Br5 -175°; C3-C4-O6-C7 -157°; C4-O6-C7-C8 -178° | 0.008 |
| 3 | C1-S2-C3-C4 156°; S2-C3-C4-Br5 -179°; C3-C4-O6-C7 -156°; C4-O6-C7-C8 -179° | 0.070 |
| 4 | C1-S2-C3-C4 97°; S2-C3-C4-Br5 -72°; C3-C4-O6-C7 -157°; C4-O6-C7-C8 -176° | 0.076 |
| 5 | C1-S2-C3-C4 -77°; S2-C3-C4-Br5 -72°; C3-C4-O6-C7 -88°; C4-O6-C7-C8 -178° | 0.114 |

**CSC[C@H](Br)[S@](C)=O**

| conformer | shape | energy above the lowest (eV) |
| --- | --- | --- |
| 1 | C1-S2-C3-C4 -99°; S2-C3-C4-Br5 -172°; C3-C4-S6-C7 174° | 0.000 |
| 2 | C1-S2-C3-C4 -76°; S2-C3-C4-Br5 -75°; C3-C4-S6-C7 57° | 0.007 |
| 3 | C1-S2-C3-C4 87°; S2-C3-C4-Br5 -80°; C3-C4-S6-C7 57° | 0.031 |
| 4 | C1-S2-C3-C4 -170°; S2-C3-C4-Br5 -72°; C3-C4-S6-C7 57° | 0.052 |

**CSC[C@H](Br)[S@@](C)=O**

| conformer | shape | energy above the lowest (eV) |
| --- | --- | --- |
| 1 | C1-S2-C3-C4 110°; S2-C3-C4-Br5 63°; C3-C4-S6-C7 -162° | 0.000 |
| 2 | C1-S2-C3-C4 -76°; S2-C3-C4-Br5 -71°; C3-C4-S6-C7 -168° | 0.007 |

**CSC[C@H](Br)c1ccc(F)cc1**

| conformer | shape | energy above the lowest (eV) |
| --- | --- | --- |
| 1 | C1-S2-C3-C4 -86°; S2-C3-C4-Br5 -171°; C3-C4-C6-C7 65° | 0.000 |
| 2 | C1-S2-C3-C4 73°; S2-C3-C4-Br5 -176°; C3-C4-C6-C7 -122° | 0.044 |
| 3 | C1-S2-C3-C4 168°; S2-C3-C4-Br5 -177°; C3-C4-C6-C7 -121° | 0.076 |
| 4 | C1-S2-C3-C4 94°; S2-C3-C4-Br5 69°; C3-C4-C6-C7 -90° | 0.103 |
| 5 | C1-S2-C3-C4 -71°; S2-C3-C4-Br5 -65°; C3-C4-C6-C7 -117° | 0.104 |

**CSC[C@H](Br)c1cccs1**

| conformer | shape | energy above the lowest (eV) |
| --- | --- | --- |
| 1 | C1-S2-C3-C4 -85°; S2-C3-C4-Br5 -170°; C3-C4-C6-C7 -111° | 0.000 |
| 2 | C1-S2-C3-C4 71°; S2-C3-C4-Br5 -175°; C3-C4-C6-C7 -131° | 0.047 |
| 3 | C1-S2-C3-C4 171°; S2-C3-C4-Br5 -175°; C3-C4-C6-C7 -128° | 0.082 |
| 4 | C1-S2-C3-C4 100°; S2-C3-C4-Br5 -68°; C3-C4-C6-C7 -129° | 0.102 |
| 5 | C1-S2-C3-C4 -70°; S2-C3-C4-Br5 -65°; C3-C4-C6-C7 -129° | 0.108 |